**Enthalpies of isomers (calculated, isolated molecules, 298.15 K)**

C10H17FN2OS (±1 kJ/mol):

isomer: ΔH relative to the lowest isomer listed (kJ/mol)
N[C@]1(F)SCC[C@H]1C[C@H]1C[C@@H]2OC[C@@H]2N1: 0.0
N[C@]1(F)SCC[C@@H]1C[C@@H]1C[C@H]2OC[C@H]2N1: 0.6
N[C@]1(F)SCC[C@@H]1C[C@H]1C[C@H]2OC[C@H]2N1: 21.6

C11H14O2Si (±1 kJ/mol):

Cc1ccc(/C=C/C(=O)OC[SiH3])cc1: 0.0
Cc1ccc(/C=C\C(=O)OC[SiH3])cc1: 21.4

C11H17NO5 (±1.1 kJ/mol):

C[C@H]1C[C@H](C=O)CCCC[C@]1(C(=O)O)[N+](=O)[O-]: 0.0
C[C@H]1C[C@@H](C=O)CCCC[C@]1(C(=O)O)[N+](=O)[O-]: 3.4
C[C@H]1C[C@H](C=O)CCCC[C@@]1(C(=O)O)[N+](=O)[O-]: 5.3
C[C@H]1C[C@@H](C=O)CCCC[C@@]1(C(=O)O)[N+](=O)[O-]: 7.1

C11H18FN4O7P (±1.4 kJ/mol):

CP(C)[C@H]1N(C(=O)O)C[C@H](N)[C@@]2([N+](=O)[O-])[C@]1(CF)[C@@]2(CO)[N+](=O)[O-]: 0.0
CP(C)[C@H]1N(C(=O)O)C[C@H](N)[C@@]2([N+](=O)[O-])[C@]1(CF)[C@]2(CO)[N+](=O)[O-]: 0.6
CP(C)[C@H]1N(C(=O)O)C[C@H](N)[C@]2([N+](=O)[O-])[C@]1(CF)[C@@]2(CO)[N+](=O)[O-]: 172.5
CP(C)[C@H]1N(C(=O)O)C[C@H](N)[C@@]2([N+](=O)[O-])[C@@]1(CF)[C@]2(CO)[N+](=O)[O-]: 198.7

C10H20N2 (±0.9 kJ/mol):

CC(C)(C)[C@H]1N[C@@H]2CCN[C@@]21C: 0.0
CC(C)(C)[C@H]1N[C@H]2CCN[C@]21C: 4.4
CC(C)(C)[C@H]1N[C@H]2CCN[C@@]21C: 138.5
CC(C)(C)[C@H]1N[C@@H]2CCN[C@]21C: 139.7

C14H18 (±1 kJ/mol):

C=C[C@H](C)C[C@@H](C=C)c1ccccc1: 0.0
C=C[C@H](C)C[C@H](C=C)c1ccccc1: 2.6

C8H10O4 (±0.9 kJ/mol):

C=CC[C@H]1C(=O)OC[C@@H]1C(=O)O: 0.0
C=CC[C@H]1C(=O)OC[C@H]1C(=O)O: 8.9

C7H16OSi2 (±1.9 kJ/mol):

CC#C[SiH2]OC[Si](C)(C)C: 0.0
CC#CCO[SiH2][Si](C)(C)C: 71.3
C#CCCO[SiH2][Si](C)(C)C: 76.9